Heats of reaction (calculated, isolated molecules, 298.15 K, ±2 to 4 kJ/mol):

| reaction | type | heat of reaction (kJ/mol) |
| --- | --- | --- |
| COCCC(=O)CC(O)Cl + hydrogen cyanide, C#N -> COCCC(O)(C#N)CC(O)Cl | addition of hydrogen cyanide to the carbonyl group | -42.0 |
| COCCC(=O)CC(O)Cl + methylamine, CN -> CN=C(CCOC)CC(O)Cl + water, O | imine formation with methylamine | -9.6 |
| COCCC(=O)CC(O)Cl + hydroxylamine, NO -> COCCC(CC(O)Cl)=NO + water, O | oxime formation | -41.5 |
| COCCC(=O)CC(O)Cl -> COCCC(=O)CC(=O)Cl + hydrogen, [H][H] | loss of hydrogen from the alcohol | 58.5 |
| COCCC(=O)CC(O)Cl + hydrogen, [H][H] -> COCCC(O)CC(O)Cl | hydrogenation of the C=O bond | -62.6 |
| COCCC(=O)CC(O)Cl + water, O -> COCCC(O)(O)CC(O)Cl | hydration of the carbonyl group | -40.4 |
| COCCC(=O)CC(O)Cl + chlorine, ClCl -> COC(Cl)CC(=O)CC(O)Cl + hydrogen chloride, Cl | chlorination of a saturated carbon | -131.7 |
| COCCC(=O)CC(O)Cl + chlorine, ClCl -> COCCC(=O)CC(O)(Cl)Cl + hydrogen chloride, Cl | chlorination of a saturated carbon | -116.3 |
| CP(C)c1cccc2c1CC(CO)CO2 + chlorine, ClCl -> CP(C)c1ccc(Cl)c2c1CC(CO)CO2 + hydrogen chloride, Cl | chlorination of the aromatic ring | -115.2 |
| CP(C)c1cccc2c1CC(CO)CO2 + chlorine, ClCl -> CP(C)c1cccc2c1CC(CO)C(Cl)O2 + hydrogen chloride, Cl | chlorination of a saturated carbon | -140.3 |
| CP(C)c1cccc2c1CC(CO)CO2 -> CP(C)c1cccc2c1CC(C=O)CO2 + hydrogen, [H][H] | loss of hydrogen from the alcohol | 79.1 |
| CP(C)c1cccc2c1CC(CO)CO2 + methane, C -> CC1COc2cccc(P(C)C)c2C1 + methanol, CO | exchange of groups with methane | 23.8 |
| CP(C)c1cccc2c1CC(CO)CO2 -> C=C1COc2cccc(P(C)C)c2C1 + water, O | loss of water | 37.2 |
| CP(C)c1cccc2c1CC(CO)CO2 + nitric acid, O[N+](=O)[O-] -> CP(C)c1ccc([N+](=O)[O-])c2c1CC(CO)CO2 + water, O | nitration of the aromatic ring with nitric acid | -106.5 |
| CP(C)c1cccc2c1CC(CO)CO2 + nitric acid, O[N+](=O)[O-] -> CP(C)c1cc([N+](=O)[O-])cc2c1CC(CO)CO2 + water, O | nitration of the aromatic ring with nitric acid | -131.2 |
| CP(C)c1cccc2c1CC(CO)CO2 + chlorine, ClCl -> CP(C)c1c(Cl)ccc2c1CC(CO)CO2 + hydrogen chloride, Cl | chlorination of the aromatic ring | -104.8 |
| CCc1cc(OC(C)=O)nc(C(=O)OC)n1 + nitric acid, O[N+](=O)[O-] -> CCc1nc(C(=O)OC)nc(OC(C)=O)c1[N+](=O)[O-] + water, O | nitration of the aromatic ring with nitric acid | -91.9 |
| CCc1cc(OC(C)=O)nc(C(=O)OC)n1 + chlorine, ClCl -> COC(=O)c1nc(CCCl)cc(OC(C)=O)n1 + hydrogen chloride, Cl | chlorination of a saturated carbon | -120.7 |
| CCc1cc(OC(C)=O)nc(C(=O)OC)n1 + water, O -> acetic acid, CC(=O)O + CCc1cc(O)nc(C(=O)OC)n1 | hydrolysis of the C(=O)-O bond | -37.6 |
| CCc1cc(OC(C)=O)nc(C(=O)OC)n1 + methane, C -> ethane, CC + COC(=O)c1nc(C)cc(OC(C)=O)n1 | exchange of groups with methane | 11.4 |
| CCc1cc(OC(C)=O)nc(C(=O)OC)n1 + chlorine, ClCl -> CCc1cc(OC(C)=O)nc(C(=O)OCCl)n1 + hydrogen chloride, Cl | chlorination of a saturated carbon | -117.2 |
| CCc1cc(OC(C)=O)nc(C(=O)OC)n1 + chlorine, ClCl -> CCc1nc(C(=O)OC)nc(OC(C)=O)c1Cl + hydrogen chloride, Cl | chlorination of the aromatic ring | -112.1 |
| CCc1cc(OC(C)=O)nc(C(=O)OC)n1 + water, O -> CCc1cc(OC(C)=O)nc(C(=O)O)n1 + methanol, CO | hydrolysis of the C(=O)-O bond | 10.9 |
| CSc1cccc(NC(=O)CC2CC2)c1 + chlorine, ClCl -> CSc1ccc(Cl)c(NC(=O)CC2CC2)c1 + hydrogen chloride, Cl | chlorination of the aromatic ring | -127.7 |
| CSc1cccc(NC(=O)CC2CC2)c1 + methane, C -> methylcyclopropane, CC1CC1 + CSc1cccc(NC(C)=O)c1 | exchange of groups with methane | 15.6 |
| CSc1cccc(NC(=O)CC2CC2)c1 + hydrogen, [H][H] -> CSc1cccc(NC(=O)CC(C)C)c1 | opening of the three-membered ring with hydrogen | -157.1 |
| CSc1cccc(NC(=O)CC2CC2)c1 + nitric acid, O[N+](=O)[O-] -> CSc1cc(NC(=O)CC2CC2)ccc1[N+](=O)[O-] + water, O | nitration of the aromatic ring with nitric acid | -104.4 |
| CSc1cccc(NC(=O)CC2CC2)c1 + chlorine, ClCl -> CSc1cccc(NC(=O)CC2(Cl)CC2)c1 + hydrogen chloride, Cl | chlorination of a saturated carbon | -122.1 |
| CSc1cccc(NC(=O)CC2CC2)c1 + methane, C -> ethylcyclopropane, CCC1CC1 + CSc1cccc(NC=O)c1 | exchange of groups with methane | 39.8 |
| CSc1cccc(NC(=O)CC2CC2)c1 + hydrogen, [H][H] -> CCCCC(=O)Nc1cccc(SC)c1 | opening of the three-membered ring with hydrogen | -147.2 |
| CSc1cccc(NC(=O)CC2CC2)c1 + nitric acid, O[N+](=O)[O-] -> CSc1ccc([N+](=O)[O-])c(NC(=O)CC2CC2)c1 + water, O | nitration of the aromatic ring with nitric acid | -134.4 |
| CC(=O)Nc1cc(F)nc(CN)c1 + nitric acid, O[N+](=O)[O-] -> CC(=O)Nc1cc(F)nc(CN)c1[N+](=O)[O-] + water, O | nitration of the aromatic ring with nitric acid | -107.9 |
| CC(=O)Nc1cc(F)nc(CN)c1 + nitric acid, O[N+](=O)[O-] -> CC(=O)Nc1cc(CN)nc(F)c1[N+](=O)[O-] + water, O | nitration of the aromatic ring with nitric acid | -96.3 |
| CC(=O)Nc1cc(F)nc(CN)c1 + chlorine, ClCl -> CC(=O)Nc1cc(F)nc(CN)c1Cl + hydrogen chloride, Cl | chlorination of the aromatic ring | -120.1 |
| CC(=O)Nc1cc(F)nc(CN)c1 + chlorine, ClCl -> NCc1cc(NC(=O)CCl)cc(F)n1 + hydrogen chloride, Cl | chlorination of a saturated carbon | -107.1 |
| CC(=O)Nc1cc(F)nc(CN)c1 + chlorine, ClCl -> CC(=O)Nc1cc(F)nc(C(N)Cl)c1 + hydrogen chloride, Cl | chlorination of a saturated carbon | -142.0 |
| CC(=O)Nc1cc(F)nc(CN)c1 + chlorine, ClCl -> CC(=O)Nc1cc(CN)nc(F)c1Cl + hydrogen chloride, Cl | chlorination of the aromatic ring | -112.8 |
| CC(=O)Nc1cc(F)nc(CN)c1 + water, O -> acetic acid, CC(=O)O + NCc1cc(N)cc(F)n1 | hydrolysis of the C(=O)-N bond | -0.8 |
| C#CC1CN1C=O + hydrogen, [H][H] -> C=CC1CN1C=O | hydrogenation of the C#C bond to C=C | -180.9 |
| C#CC1CN1C=O + methane, C -> acetylene, C#C + CC1CN1C=O | exchange of groups with methane | 14.2 |
| C#CC1CN1C=O + hydrogen peroxide, OO -> C#CC1CN1C(=O)O + water, O | oxidation of the C(=O)-H group with hydrogen peroxide | -349.1 |
| C#CC1CN1C=O + chlorine, ClCl -> C#CC1(Cl)CN1C=O + hydrogen chloride, Cl | chlorination of a saturated carbon | -109.6 |
| C#CC1CN1C=O + chlorine, ClCl -> C#CC1C(Cl)N1C=O + hydrogen chloride, Cl | chlorination of a saturated carbon | -115.2 |